Computed conformers (isolated molecules, atoms numbered as in the SMILES, hydrogens last, ±0.4 kJ/mol):

CS[C@@H]1C=COC1:

conformer: shape | ΔE (kJ/mol)
- 1: C1-S2-C3-C4 58° | 0.0
- 2: C1-S2-C3-C4 -171° | 5.4
- 3: C1-S2-C3-C4 -67° | 8.2

CN[C@@]1(Cc2cccnn2)C[C@@H](C(N)=O)CS1:

- 1: C1-N2-C3-C4 171°; N2-C3-C4-C5 171°; C3-C4-C5-C6 93°; C11-C12-C13-N14 -90°; C12-C13-N14-H30 7° | 0.0
- 2: C1-N2-C3-C4 69°; N2-C3-C4-C5 71°; C3-C4-C5-C6 -85°; C11-C12-C13-N14 -85°; C12-C13-N14-H30 172° | 0.2
- 3: C1-N2-C3-C4 70°; N2-C3-C4-C5 66°; C3-C4-C5-C6 -78°; C11-C12-C13-N14 -178°; C12-C13-N14-H30 2°; hydrogen bond N2-H···O15 2.03 Å | 4.3
- 4: C1-N2-C3-C4 71°; N2-C3-C4-C5 66°; C3-C4-C5-C6 -79°; C11-C12-C13-N14 105°; C12-C13-N14-H30 -18° | 10.1

CN[C@@]1(Cc2cccnn2)C[C@H](C(N)=O)CS1:

- 1: C1-N2-C3-C4 -51°; N2-C3-C4-C5 -65°; C3-C4-C5-C6 -100°; C11-C12-C13-N14 113°; C12-C13-N14-H30 3° | 0.0
- 2: C1-N2-C3-C4 60°; N2-C3-C4-C5 65°; C3-C4-C5-C6 105°; C11-C12-C13-N14 123°; C12-C13-N14-H30 -1° | 0.2
- 3: C1-N2-C3-C4 67°; N2-C3-C4-C5 -178°; C3-C4-C5-C6 97°; C11-C12-C13-N14 -30°; C12-C13-N14-H30 6° | 1.1
- 4: C1-N2-C3-C4 69°; N2-C3-C4-C5 64°; C3-C4-C5-C6 -82°; C11-C12-C13-N14 56°; C12-C13-N14-H30 -174° | 3.1

CC(C)[C@@H]1CCCC[C@@H]1F:

- 1: C1-C2-C4-C5 179°; C2 on C4 equatorial; F10 on C9 axial | 0.0
- 2: C1-C2-C4-C5 -77°; C2 on C4 equatorial; F10 on C9 axial | 3.3
- 3: C1-C2-C4-C5 -56° | 21.1
- 4: C1-C2-C4-C5 -62° | 23.8
- 5: C1-C2-C4-C5 68° | 24.9

CC(C)[C@@H]1CCCC[C@H]1F:

- 1: C1-C2-C4-C5 58°; C2 on C4 equatorial; F10 on C9 equatorial | 0.0
- 2: C1-C2-C4-C5 -155°; C2 on C4 equatorial; F10 on C9 equatorial | 2.9
- 3: C1-C2-C4-C5 -57°; C2 on C4 axial; F10 on C9 axial | 6.8
- 4: C1-C2-C4-C5 -58°; C2 on C4 equatorial; F10 on C9 equatorial | 8.0
- 5: C1-C2-C4-C5 -157°; C2 on C4 axial; F10 on C9 axial | 20.3

CN(C)C/C=C/F:

- 1: C1-N2-C4-C5 170°; N2-C4-C5-C6 123° | 0.0
- 2: C1-N2-C4-C5 76°; N2-C4-C5-C6 16° | 4.3
- 3: C1-N2-C4-C5 -62°; N2-C4-C5-C6 114° | 5.1
- 4: C1-N2-C4-C5 -176°; N2-C4-C5-C6 110° | 6.2
- 5: C1-N2-C4-C5 -67°; N2-C4-C5-C6 -1° | 19.1